A relaxed molecule: computed positions (pm); atoms in the order of the SMILES, hydrogens last

| atom | x (pm) | y (pm) | z (pm) |
| --- | --- | --- | --- |
| N1 | -38.6 | -390.2 | -47.4 |
| C2 | -50.4 | -311.2 | 36.2 |
| C3 | -59.7 | -208.7 | 139.8 |
| C4 | 78.8 | -154.9 | 173.5 |
| C5 | 155.7 | -94.9 | 54.9 |
| C6 | 77.9 | 10.6 | -19.0 |
| C7 | 9.8 | -21.3 | -136.7 |
| C8 | -64.3 | 74.7 | -204.2 |
| C9 | -69.3 | 203.0 | -152.1 |
| N10 | -147.2 | 305.3 | -223.0 |
| O11 | -151.2 | 417.3 | -174.2 |
| O12 | -203.2 | 272.1 | -326.5 |
| C13 | -2.9 | 238.3 | -35.7 |
| C14 | 70.8 | 141.2 | 30.4 |
| N15 | 75.2 | -50.8 | 280.8 |
| O16 | -35.0 | -25.8 | 322.5 |
| H17 | -123.7 | -128.0 | 104.0 |
| H18 | -106.9 | -250.7 | 228.3 |
| H19 | 141.1 | -233.5 | 217.0 |
| H20 | 248.6 | -53.1 | 93.6 |
| H21 | 181.7 | -176.1 | -12.8 |
| H22 | 14.9 | -122.0 | -175.9 |
| H23 | -117.2 | 51.8 | -295.4 |
| H24 | -9.1 | 339.6 | 0.7 |
| H25 | 123.9 | 167.1 | 121.0 |

Bonds of each atom but hydrogen, with their lengths:
N1: C2 115.6
C2: N1 115.6, C3 146.0
C3: C2 146.0, C4 152.4, H17 109.0, H18 108.7
C4: C3 152.4, C5 153.6, N15 149.5, H19 109.3
C5: C4 153.6, C6 150.5, H20 109.0, H21 108.9
C6: C5 150.5, C7 139.7, C14 139.8
C7: C6 139.7, C8 138.8, H22 108.2
C8: C7 138.8, C9 138.6, H23 107.9
C9: C8 138.6, N10 146.8, C13 138.6
N10: C9 146.8, O11 122.2, O12 122.3
O11: N10 122.2
O12: N10 122.3
C13: C9 138.6, C14 138.7, H24 107.8
C14: C6 139.8, C13 138.7, H25 108.2
N15: C4 149.5, O16 120.4
O16: N15 120.4

Double bonds: N10=O11, N15=O16
Triple bond: N1#C2
Aromatic bonds: C6:C7, C6:C14, C7:C8, C8:C9, C9:C13, C13:C14

SMILES: N#CC[C@@H](Cc1ccc([N+](=O)[O-])cc1)N=O